Calculated reaction enthalpies from bond strengths (gas phase, 298.15 K, bond dissociation enthalpies in kJ/mol, from a machine-learned potential, ±2 kJ/mol)

N#CCCC(N)c1ccc(F)cc1 + ammonia (N) -> N#CCN + CC(N)c1ccc(F)cc1: ΔH 51.5 kJ/mol
  broken: C-C in N#CCCC(N)c1ccc(F)cc1 356.7, N-H in ammonia (N) 448.6
  formed: C-N in N#CCN 325.7, C-H in CC(N)c1ccc(F)cc1 428.1